Bond strengths (computed, isolated molecules, 298.15 K, ±0.6 kcal/mol):

N#CCC=NOC(=O)CC(N)=O

{"bond": "C-C", "radicals_formed": "[C]#N + [CH2]C=NOC(=O)CC(N)=O", "bond_dissociation_enthalpy_kcal_per_mol": 104.1}
{"bond": "C-C", "radicals_formed": "[CH2]C#N + [CH]=NOC(=O)CC(N)=O", "bond_dissociation_enthalpy_kcal_per_mol": 87.2}
{"bond": "N-O", "radicals_formed": "[N]=CCC#N + NC(=O)CC([O])=O", "bond_dissociation_enthalpy_kcal_per_mol": 53.2}
{"bond": "C-O", "radicals_formed": "N#CCC=N[O] + NC(=O)C[C]=O", "bond_dissociation_enthalpy_kcal_per_mol": 73.9}
{"bond": "C-C", "radicals_formed": "N#CCC=NO[C]=O + [CH2]C(N)=O", "bond_dissociation_enthalpy_kcal_per_mol": 89.2}
{"bond": "C-C", "radicals_formed": "[CH2]C(=O)ON=CCC#N + N[C]=O", "bond_dissociation_enthalpy_kcal_per_mol": 83.7}
{"bond": "C-N", "radicals_formed": "N#CCC=NOC(=O)C[C]=O + [NH2]", "bond_dissociation_enthalpy_kcal_per_mol": 101.3}
{"bond": "C-H", "radicals_formed": "N#C[CH]C=NOC(=O)CC(N)=O + [H]", "bond_dissociation_enthalpy_kcal_per_mol": 84.5}
{"bond": "C-H", "radicals_formed": "N#CC[C]=NOC(=O)CC(N)=O + [H]", "bond_dissociation_enthalpy_kcal_per_mol": 106.2}
{"bond": "C-H", "radicals_formed": "N#CCC=NOC(=O)[CH]C(N)=O + [H]", "bond_dissociation_enthalpy_kcal_per_mol": 93.1}
{"bond": "N-H", "radicals_formed": "N#CCC=NOC(=O)CC([NH])=O + [H]", "bond_dissociation_enthalpy_kcal_per_mol": 114.8}

N#CCC=NOC(=O)Cc1ccncc1

{"bond": "C-C", "radicals_formed": "[C]#N + [CH2]C=NOC(=O)Cc1ccncc1", "bond_dissociation_enthalpy_kcal_per_mol": 104.1}
{"bond": "C-C", "radicals_formed": "[CH2]C#N + [CH]=NOC(=O)Cc1ccncc1", "bond_dissociation_enthalpy_kcal_per_mol": 87.5}
{"bond": "N-O", "radicals_formed": "[N]=CCC#N + [O]C(=O)Cc1ccncc1", "bond_dissociation_enthalpy_kcal_per_mol": 51.8}
{"bond": "C-O", "radicals_formed": "N#CCC=N[O] + O=[C]Cc1ccncc1", "bond_dissociation_enthalpy_kcal_per_mol": 73.1}
{"bond": "C-C", "radicals_formed": "N#CCC=NO[C]=O + [CH2]c1ccncc1", "bond_dissociation_enthalpy_kcal_per_mol": 79.9}
{"bond": "C-C", "radicals_formed": "[CH2]C(=O)ON=CCC#N + [c]1ccncc1", "bond_dissociation_enthalpy_kcal_per_mol": 97.8}
{"bond": "C-H", "radicals_formed": "N#C[CH]C=NOC(=O)Cc1ccncc1 + [H]", "bond_dissociation_enthalpy_kcal_per_mol": 83.2}
{"bond": "C-H", "radicals_formed": "N#CC[C]=NOC(=O)Cc1ccncc1 + [H]", "bond_dissociation_enthalpy_kcal_per_mol": 106.0}
{"bond": "C-H", "radicals_formed": "N#CCC=NOC(=O)[CH]c1ccncc1 + [H]", "bond_dissociation_enthalpy_kcal_per_mol": 85.9}
{"bond": "C-H", "radicals_formed": "N#CCC=NOC(=O)Cc1[c]cncc1 + [H]", "bond_dissociation_enthalpy_kcal_per_mol": 113.4}
{"bond": "C-H", "radicals_formed": "N#CCC=NOC(=O)Cc1c[c]ncc1 + [H]", "bond_dissociation_enthalpy_kcal_per_mol": 107.4}

N#CCCC(=O)ON=CN

{"bond": "C-C", "radicals_formed": "[C]#N + [CH2]CC(=O)ON=CN", "bond_dissociation_enthalpy_kcal_per_mol": 120.6}
{"bond": "C-C", "radicals_formed": "[CH2]C#N + [CH2]C(=O)ON=CN", "bond_dissociation_enthalpy_kcal_per_mol": 79.6}
{"bond": "C-C", "radicals_formed": "[CH2]CC#N + NC=NO[C]=O", "bond_dissociation_enthalpy_kcal_per_mol": 92.5}
{"bond": "C-O", "radicals_formed": "N#CCC[C]=O + NC=N[O]", "bond_dissociation_enthalpy_kcal_per_mol": 81.7}
{"bond": "N-O", "radicals_formed": "N#CCCC([O])=O + [N]=CN", "bond_dissociation_enthalpy_kcal_per_mol": 58.8}
{"bond": "C-N", "radicals_formed": "[CH]=NOC(=O)CCC#N + [NH2]", "bond_dissociation_enthalpy_kcal_per_mol": 105.6}
{"bond": "C-H", "radicals_formed": "N#C[CH]CC(=O)ON=CN + [H]", "bond_dissociation_enthalpy_kcal_per_mol": 93.3}
{"bond": "C-H", "radicals_formed": "N#CC[CH]C(=O)ON=CN + [H]", "bond_dissociation_enthalpy_kcal_per_mol": 96.0}
{"bond": "C-H", "radicals_formed": "N#CCCC(=O)ON=[C]N + [H]", "bond_dissociation_enthalpy_kcal_per_mol": 109.1}
{"bond": "N-H", "radicals_formed": "N#CCCC(=O)ON=C[NH] + [H]", "bond_dissociation_enthalpy_kcal_per_mol": 97.2}

N#Cc1ccc(C=NOC(=O)CBr)cc1

{"bond": "C-C", "radicals_formed": "[C]#N + O=C(CBr)ON=Cc1cc[c]cc1", "bond_dissociation_enthalpy_kcal_per_mol": 132.9}
{"bond": "C-C", "radicals_formed": "N#Cc1cc[c]cc1 + [CH]=NOC(=O)CBr", "bond_dissociation_enthalpy_kcal_per_mol": 112.4}
{"bond": "N-O", "radicals_formed": "[N]=Cc1ccc(C#N)cc1 + [O]C(=O)CBr", "bond_dissociation_enthalpy_kcal_per_mol": 52.6}
{"bond": "C-O", "radicals_formed": "N#Cc1ccc(C=N[O])cc1 + O=[C]CBr", "bond_dissociation_enthalpy_kcal_per_mol": 69.2}
{"bond": "C-C", "radicals_formed": "N#Cc1ccc(C=NO[C]=O)cc1 + [CH2]Br", "bond_dissociation_enthalpy_kcal_per_mol": 87.4}
{"bond": "C-Br", "radicals_formed": "[CH2]C(=O)ON=Cc1ccc(C#N)cc1 + [Br]", "bond_dissociation_enthalpy_kcal_per_mol": 62.4}
{"bond": "C-H", "radicals_formed": "N#Cc1[c]cc(C=NOC(=O)CBr)cc1 + [H]", "bond_dissociation_enthalpy_kcal_per_mol": 114.8}
{"bond": "C-H", "radicals_formed": "N#Cc1c[c]c(C=NOC(=O)CBr)cc1 + [H]", "bond_dissociation_enthalpy_kcal_per_mol": 113.9}
{"bond": "C-H", "radicals_formed": "N#Cc1ccc([C]=NOC(=O)CBr)cc1 + [H]", "bond_dissociation_enthalpy_kcal_per_mol": 103.5}
{"bond": "C-H", "radicals_formed": "N#Cc1ccc(C=NOC(=O)[CH]Br)cc1 + [H]", "bond_dissociation_enthalpy_kcal_per_mol": 93.0}

N#Cc1ccc(C=NOC(=O)CS)cc1

{"bond": "C-C", "radicals_formed": "[C]#N + O=C(CS)ON=Cc1cc[c]cc1", "bond_dissociation_enthalpy_kcal_per_mol": 133.0}
{"bond": "C-C", "radicals_formed": "N#Cc1cc[c]cc1 + [CH]=NOC(=O)CS", "bond_dissociation_enthalpy_kcal_per_mol": 112.2}
{"bond": "N-O", "radicals_formed": "[N]=Cc1ccc(C#N)cc1 + [O]C(=O)CS", "bond_dissociation_enthalpy_kcal_per_mol": 52.3}
{"bond": "C-O", "radicals_formed": "N#Cc1ccc(C=N[O])cc1 + O=[C]CS", "bond_dissociation_enthalpy_kcal_per_mol": 70.8}
{"bond": "C-C", "radicals_formed": "N#Cc1ccc(C=NO[C]=O)cc1 + [CH2]S", "bond_dissociation_enthalpy_kcal_per_mol": 83.8}
{"bond": "C-S", "radicals_formed": "[CH2]C(=O)ON=Cc1ccc(C#N)cc1 + [SH]", "bond_dissociation_enthalpy_kcal_per_mol": 68.8}
{"bond": "C-H", "radicals_formed": "N#Cc1[c]cc(C=NOC(=O)CS)cc1 + [H]", "bond_dissociation_enthalpy_kcal_per_mol": 114.8}
{"bond": "C-H", "radicals_formed": "N#Cc1c[c]c(C=NOC(=O)CS)cc1 + [H]", "bond_dissociation_enthalpy_kcal_per_mol": 114.0}
{"bond": "C-H", "radicals_formed": "N#Cc1ccc([C]=NOC(=O)CS)cc1 + [H]", "bond_dissociation_enthalpy_kcal_per_mol": 105.3}
{"bond": "C-H", "radicals_formed": "N#Cc1ccc(C=NOC(=O)[CH]S)cc1 + [H]", "bond_dissociation_enthalpy_kcal_per_mol": 84.2}
{"bond": "S-H", "radicals_formed": "N#Cc1ccc(C=NOC(=O)C[S])cc1 + [H]", "bond_dissociation_enthalpy_kcal_per_mol": 87.5}

NC(=O)C=NOC(=O)C[N+](=O)[O-]

{"bond": "C-N", "radicals_formed": "[NH2] + O=[C]C=NOC(=O)C[N+](=O)[O-]", "bond_dissociation_enthalpy_kcal_per_mol": 104.7}
{"bond": "C-C", "radicals_formed": "N[C]=O + [CH]=NOC(=O)C[N+](=O)[O-]", "bond_dissociation_enthalpy_kcal_per_mol": 94.3}
{"bond": "N-O", "radicals_formed": "[N]=CC(N)=O + [O]C(=O)C[N+](=O)[O-]", "bond_dissociation_enthalpy_kcal_per_mol": 54.2}
{"bond": "C-O", "radicals_formed": "NC(=O)C=N[O] + O=[C]C[N+](=O)[O-]", "bond_dissociation_enthalpy_kcal_per_mol": 71.4}
{"bond": "C-C", "radicals_formed": "NC(=O)C=NO[C]=O + [CH2][N+](=O)[O-]", "bond_dissociation_enthalpy_kcal_per_mol": 86.8}
{"bond": "N-H", "radicals_formed": "[NH]C(=O)C=NOC(=O)C[N+](=O)[O-] + [H]", "bond_dissociation_enthalpy_kcal_per_mol": 116.7}
{"bond": "C-H", "radicals_formed": "NC(=O)[C]=NOC(=O)C[N+](=O)[O-] + [H]", "bond_dissociation_enthalpy_kcal_per_mol": 109.2}
{"bond": "C-H", "radicals_formed": "NC(=O)C=NOC(=O)[CH][N+](=O)[O-] + [H]", "bond_dissociation_enthalpy_kcal_per_mol": 100.0}
{"bond": "C-N", "radicals_formed": "[CH2]C(=O)ON=CC(N)=O + O=[N+][O-]", "bond_dissociation_enthalpy_kcal_per_mol": 50.9}